Calculated bond strengths of CN(CS)C(=O)CN (gas phase, 298.15 K, ±1.9 kJ/mol):

bond	radicals formed	bond dissociation enthalpy (kJ/mol)
C-S	[CH2]N(C)C(=O)CN + [SH]	285
C-C	CN([C]=O)CS + [CH2]N	335
C-H	CN(CS)C(=O)[CH]N + [H]	337
C-N	[CH2]C(=O)N(C)CS + [NH2]	347
C-N	C[N]C(=O)CN + [CH2]S	355
S-H	CN(C[S])C(=O)CN + [H]	370
C-N	[CH3] + NCC(=O)[N]CS	374
C-N	C[N]CS + NC[C]=O	382
C-H	[CH2]N(CS)C(=O)CN + [H]	391
C-H	CN([CH]S)C(=O)CN + [H]	391
N-H	CN(CS)C(=O)C[NH] + [H]	419